**Geometry of N#Cc1ccc(/C=N\OC(=O)CCF)cc1, C11H9FN2O2 (computed, gas phase, Å, at the energy minimum)**

Rotational constants (GHz): 1.696, 0.180, 0.168

25
N#Cc1ccc(/C=N\OC(=O)CCF)cc1 C11H9FN2O2
C 4.69 -0.56 2.57
C 3.38 -0.71 1.99
C 0.85 -1.00 0.85
C -0.47 -1.30 0.29
H 3.26 1.34 1.35
H 1.03 1.08 0.35
H -2.73 -0.10 -2.30
O -0.93 0.73 -0.50
H 1.00 -3.05 1.51
C -1.82 1.50 -1.21
C -3.74 1.74 -2.77
C 1.49 -2.09 1.47
C 2.76 0.38 1.38
H -3.86 2.73 -2.36
H 3.24 -2.79 2.51
C 2.75 -1.95 2.04
C -3.02 0.82 -1.81
H -4.70 1.32 -3.05
H -3.69 0.53 -0.99
N -1.34 -0.60 -0.34
H -0.81 -2.33 0.41
F -2.99 1.85 -3.93
N 5.74 -0.44 3.03
O -1.57 2.67 -1.30
C 1.50 0.24 0.82